## Calculated conformers (gas phase, atoms numbered as in the SMILES, hydrogens last, from a machine-learned potential, ±0.4 kJ/mol)

### N[C@H](C(F)(F)F)C(F)(F)c1nnns1

| conformer | shape | ΔE (kJ/mol) |
| --- | --- | --- |
| 1 | H15-N1-C2-C3 -68°; N1-C2-C3-F4 172°; N1-C2-C7-F8 55°; C2-C7-C10-N11 -50° | 0.0 |
| 2 | H15-N1-C2-C3 74°; N1-C2-C3-F4 -52°; N1-C2-C7-F8 -167°; C2-C7-C10-N11 -60° | 1.4 |
| 3 | H15-N1-C2-C3 69°; N1-C2-C3-F4 -170°; N1-C2-C7-F8 -48°; C2-C7-C10-N11 46° | 1.4 |
| 4 | H15-N1-C2-C3 -58°; N1-C2-C3-F4 172°; N1-C2-C7-F8 -58°; C2-C7-C10-N11 -45°; hydrogen bond N1-H···N11 2.27 Å | 6.3 |
| 5 | H15-N1-C2-C3 73°; N1-C2-C3-F4 66°; N1-C2-C7-F8 65°; C2-C7-C10-N11 -28° | 6.7 |

### N/C=C\[C@H](O)C(F)F

| conformer | shape | ΔE (kJ/mol) |
| --- | --- | --- |
| 1 | H9-N1-C2-C3 -26°; C2-C3-C4-O5 39°; C3-C4-O5-H14 -178°; C3-C4-C6-F7 177°; hydrogen bond N1-H···O5 2.10 Å | 0.0 |
| 2 | H9-N1-C2-C3 162°; C2-C3-C4-O5 -55°; C3-C4-O5-H14 -50°; C3-C4-C6-F7 -59°; hydrogen bond N1-H···O5 2.25 Å | 0.9 |
| 3 | H9-N1-C2-C3 -165°; C2-C3-C4-O5 -154°; C3-C4-O5-H14 180°; C3-C4-C6-F7 176° | 3.7 |
| 4 | H9-N1-C2-C3 -9°; C2-C3-C4-O5 -48°; C3-C4-O5-H14 -46°; C3-C4-C6-F7 59°; hydrogen bond N1-H···O5 2.30 Å | 4.0 |
| 5 | H9-N1-C2-C3 -160°; C2-C3-C4-O5 41°; C3-C4-O5-H14 59°; C3-C4-C6-F7 -178°; hydrogen bond N1-H···O5 2.16 Å | 7.0 |

### C[C@H](CC(=O)O)C1CC1

| conformer | shape | ΔE (kJ/mol) |
| --- | --- | --- |
| 1 | C1-C2-C3-C4 69°; C2-C3-C4-O5 17°; C3-C4-O6-H16 -178°; C1-C2-C7-C8 -153° | 0.0 |
| 2 | C1-C2-C3-C4 168°; C2-C3-C4-O5 -41°; C3-C4-O6-H16 178°; C1-C2-C7-C8 -152° | 0.8 |
| 3 | C1-C2-C3-C4 178°; C2-C3-C4-O5 116°; C3-C4-O6-H16 -180°; C1-C2-C7-C8 -151° | 1.6 |
| 4 | C1-C2-C3-C4 59°; C2-C3-C4-O5 -116°; C3-C4-O6-H16 -179°; C1-C2-C7-C8 -154° | 2.0 |
| 5 | C1-C2-C3-C4 -57°; C2-C3-C4-O5 -72°; C3-C4-O6-H16 -179°; C1-C2-C7-C8 -152° | 5.5 |

### N#C/C=C/c1cccc(CCl)c1

| conformer | shape | ΔE (kJ/mol) |
| --- | --- | --- |
| 1 | C3-C4-C5-C6 -177°; C8-C9-C10-Cl11 86° | 0.0 |
| 2 | C3-C4-C5-C6 1°; C8-C9-C10-Cl11 -88° | 0.1 |

### N#C/C=C\c1cccc(CCl)c1

| conformer | shape | ΔE (kJ/mol) |
| --- | --- | --- |
| 1 | C3-C4-C5-C6 -169°; C8-C9-C10-Cl11 -81° | 0.0 |
| 2 | C3-C4-C5-C6 -3°; C8-C9-C10-Cl11 -87° | 0.8 |

### Cn1ccc(NC[C@H]2CCCCO[C@H]3CSCC[C@@H]23)n1

| conformer | shape | ΔE (kJ/mol) |
| --- | --- | --- |
| 1 | C4-C5-N6-C7 42°; C5-N6-C7-C8 61°; N6-C7-C8-C9 53°; O13 on C14 axial; C8 on C19 equatorial | 0.0 |
| 2 | C4-C5-N6-C7 -38°; C5-N6-C7-C8 -58°; N6-C7-C8-C9 171° | 3.3 |
| 3 | C4-C5-N6-C7 -26°; C5-N6-C7-C8 -177°; N6-C7-C8-C9 57°; O13 on C14 axial; C8 on C19 equatorial | 3.8 |
| 4 | C4-C5-N6-C7 -158°; C5-N6-C7-C8 -159°; N6-C7-C8-C9 53°; O13 on C14 axial; C8 on C19 equatorial | 4.0 |
| 5 | C4-C5-N6-C7 -38°; C5-N6-C7-C8 167°; N6-C7-C8-C9 147°; O13 on C14 axial; C8 on C19 equatorial | 7.9 |